**Vibrations of CC(=O)[C@@H](CN)CN(C)C, C7H16N2O, calculated (isolated molecules, harmonic)**

Harmonic vibrations (cm^-1): 56, 75, 92, 119, 131, 147, 221, 236, 262, 281, 306, 335, 355, 396, 412, 456, 559, 596, 666, 765, 838, 882, 918, 959, 968, 986, 1036, 1068, 1074, 1105, 1126, 1141, 1181, 1190, 1211, 1231, 1278, 1311, 1335, 1355, 1388, 1393, 1409, 1433, 1444, 1471, 1473, 1484, 1491, 1494, 1498, 1508, 1512, 1519, 1669, 1760, 2922, 2938, 2946, 3036, 3040, 3046, 3077, 3083, 3100, 3105, 3110, 3124, 3128, 3162, 3498, 3584
Zero-point energy: 613 kJ/mol
Entropy at 298.15 K (vibrations below 60 cm^-1 counted as 60): 453.0 J/(mol K)
Rotational constants (GHz): 2.000, 0.787, 0.749